Conformers (computed, isolated molecules, atoms numbered as in the SMILES, hydrogens last, ±0.1 kcal/mol)

**O=C(O)C=C=Cc1ccc([N+](=O)[O-])cc1**

| conformer | shape | energy above the lowest (kcal/mol) |
| --- | --- | --- |
| 1 | O1-C2-O3-H16 0°; O1-C2-C4-C5 180°; C5-C6-C7-C8 178°; C9-C10-N11-O12 -180° | 0.00 |
| 2 | O1-C2-O3-H16 0°; O1-C2-C4-C5 2°; C5-C6-C7-C8 -173°; C9-C10-N11-O12 -180° | 0.47 |

**O=C(O)C=C=Cc1ccco1**

| conformer | shape | energy above the lowest (kcal/mol) |
| --- | --- | --- |
| 1 | O1-C2-O3-H12 0°; O1-C2-C4-C5 -179°; C5-C6-C7-C8 -179° | 0.00 |
| 2 | O1-C2-O3-H12 0°; O1-C2-C4-C5 -178°; C5-C6-C7-C8 -4° | 0.49 |
| 3 | O1-C2-O3-H12 0°; O1-C2-C4-C5 2°; C5-C6-C7-C8 -6° | 1.07 |
| 4 | O1-C2-O3-H12 -179°; O1-C2-C4-C5 -179°; C5-C6-C7-C8 -2° | 3.03 |

**O=C(O)CC=C=CC(F)F**

| conformer | shape | energy above the lowest (kcal/mol) |
| --- | --- | --- |
| 1 | O1-C2-O3-H11 0°; O1-C2-C4-C5 8°; C2-C4-C5-C6 130°; C6-C7-C8-F9 120° | 0.00 |
| 2 | O1-C2-O3-H11 1°; O1-C2-C4-C5 15°; C2-C4-C5-C6 133°; C6-C7-C8-F9 123° | 0.10 |
| 3 | O1-C2-O3-H11 0°; O1-C2-C4-C5 -129°; C2-C4-C5-C6 119°; C6-C7-C8-F9 123° | 0.79 |

**O=C(O)CC=C=CCCl**

| conformer | shape | energy above the lowest (kcal/mol) |
| --- | --- | --- |
| 1 | O1-C2-O3-H10 0°; O1-C2-C4-C5 -8°; C2-C4-C5-C6 -127°; C6-C7-C8-Cl9 -117° | 0.00 |
| 2 | O1-C2-O3-H10 0°; O1-C2-C4-C5 14°; C2-C4-C5-C6 130°; C6-C7-C8-Cl9 -117° | 0.09 |

**O=C(O)CC=C=CS**

| conformer | shape | energy above the lowest (kcal/mol) |
| --- | --- | --- |
| 1 | O1-C2-O3-H9 0°; O1-C2-C4-C5 6°; C2-C4-C5-C6 126°; C6-C7-S8-H14 -1° | 0.00 |
| 2 | O1-C2-O3-H9 0°; O1-C2-C4-C5 15°; C2-C4-C5-C6 130°; C6-C7-S8-H14 0° | 0.13 |
| 3 | O1-C2-O3-H9 1°; O1-C2-C4-C5 12°; C2-C4-C5-C6 130°; C6-C7-S8-H14 147° | 0.50 |
| 4 | O1-C2-O3-H9 -1°; O1-C2-C4-C5 -17°; C2-C4-C5-C6 91°; C6-C7-S8-H14 6° | 0.54 |
| 5 | O1-C2-O3-H9 -1°; O1-C2-C4-C5 119°; C2-C4-C5-C6 -116°; C6-C7-S8-H14 -2° | 0.55 |

**O=C(O)CC=C=Cc1ccc(C(F)(F)F)cc1**

| conformer | shape | energy above the lowest (kcal/mol) |
| --- | --- | --- |
| 1 | O1-C2-O3-H18 1°; O1-C2-C4-C5 10°; C2-C4-C5-C6 -107°; C6-C7-C8-C9 -1°; C10-C11-C12-F13 32° | 0.00 |
| 2 | O1-C2-O3-H18 0°; O1-C2-C4-C5 5°; C2-C4-C5-C6 124°; C6-C7-C8-C9 177°; C10-C11-C12-F13 161° | 0.11 |
| 3 | O1-C2-O3-H18 1°; O1-C2-C4-C5 14°; C2-C4-C5-C6 134°; C6-C7-C8-C9 1°; C10-C11-C12-F13 39° | 0.41 |
| 4 | O1-C2-O3-H18 0°; O1-C2-C4-C5 7°; C2-C4-C5-C6 130°; C6-C7-C8-C9 -1°; C10-C11-C12-F13 -121° | 0.49 |
| 5 | O1-C2-O3-H18 0°; O1-C2-C4-C5 -120°; C2-C4-C5-C6 119°; C6-C7-C8-C9 3°; C10-C11-C12-F13 83° | 0.81 |